# Calculated proton affinities of CP(C)C(CC=O)CS(C)(=O)=O (isolated molecules, 298.15 K, from a machine-learned potential, ±0.5 kcal/mol)

ion formed	atom	proton affinity (kcal/mol)
C[PH+](C)C(CC=O)CS(C)(=O)=O	P	230.2
CP(C)C(CC=O)CS(C)(=O)=[OH+]	O	209.1
CP(C)C(CC=[OH+])CS(C)(=O)=O	O	207.4